One bond to hydrogen stretched or pressed, calculated positions (Å) and forces (eV/Å, ±0.009). Atoms in the order of the SMILES, hydrogens last

molecule                       bond     relaxed length (Å)  length (Å)  force on H, away from its neighbour (eV/Å)  energy above the relaxed shape (eV)
C#CC/C=C\C=C\C(=C)C            C5–H15   1.084               0.953       6.604                                       0.379
CS[C@@H]1CCC=C[C@@H]1c1ccco1   C12–H27  1.074               0.945       6.956                                       0.395
Cc1cccc(C[C@@H]2CO2)c1         C3–H15   1.081               1.407       -4.709                                      1.033
C=C(C)/C=C\C=C\NC(C)=O         C10–H22  1.090               1.199       -2.680                                      0.163
NC(=O)[C@@H]1O[C@H]1C1CC1      C4–H12   1.083               1.409       -4.689                                      1.035
COc1ccc(CC(=O)[C@@H](O)Cl)cc1  C13–H24  1.082               1.299       -4.145                                      0.550

## C#CC/C=C\C=C\C(=C)C

atom  x (Å)   y (Å)   z (Å)   Fx (eV/Å)  Fy (eV/Å)  Fz (eV/Å)
C1    0.536   4.779   -0.710  0.020      0.031      -0.006
C2    -0.156  3.819   -0.482  0.000      -0.015     0.001
C3    -0.992  2.643   -0.233  -0.020     0.032      -0.041
C4    -1.040  1.729   -1.426  0.030      0.044      0.156
C5    -0.716  0.427   -1.438  0.576      3.115      5.511
C6    -0.235  -0.358  -0.317  -0.007     0.075      0.088
C7    0.049   -1.670  -0.426  -0.009     0.021      -0.031
C8    0.544   -2.515  0.652   0.012      -0.008     0.000
C9    0.785   -3.815  0.421   -0.007     0.008      -0.004
C10   0.780   -1.901  2.001   0.014      -0.003     -0.012
H11   1.149   5.624   -0.904  -0.015     -0.018     0.003
H12   -0.623  2.124   0.649   0.003      -0.014     0.009
H13   -2.004  2.984   0.002   0.001      -0.003     0.005
H14   -1.368  2.188   -2.349  -0.009     -0.002     -0.015
H15   -0.800  -0.041  -2.264  -0.590     -3.236     -5.726
H16   -0.096  0.134   0.636   0.015      -0.015     0.032
H17   -0.094  -2.155  -1.387  0.000      -0.005     0.011
H18   1.155   -4.466  1.200   0.005      -0.010     0.015
H19   0.614   -4.248  -0.555  0.001      -0.003     -0.006
H20   1.515   -1.097  1.939   -0.010     -0.004     0.005
H21   1.145   -2.647  2.703   0.001      0.001      -0.002
H22   -0.139  -1.473  2.402   -0.012     0.007      0.005

## CS[C@@H]1CCC=C[C@@H]1c1ccco1

atom  x (Å)   y (Å)   z (Å)   Fx (eV/Å)  Fy (eV/Å)  Fz (eV/Å)
C1    1.766   -1.589  1.159   0.006      -0.001     -0.005
S2    0.222   -0.844  1.717   0.004      -0.012     0.006
C3    0.307   0.784   0.911   0.005      0.013      0.017
C4    -0.467  1.787   1.765   0.026      -0.007     -0.019
C5    -1.933  1.389   1.892   -0.035     -0.009     0.016
C6    -2.511  0.984   0.568   -0.031     -0.001     0.031
C7    -1.770  0.727   -0.509  0.039      -0.012     -0.042
C8    -0.266  0.816   -0.521  -0.028     -0.006     0.002
C9    0.334   -0.216  -1.407  0.034      0.046      0.023
C10   -0.103  -1.396  -1.914  -0.015     -0.048     -0.022
C11   0.996   -1.955  -2.645  -0.025     0.081      0.059
C12   2.014   -1.070  -2.527  -6.384     -0.216     2.366
O13   1.630   0.000   -1.777  -0.098     -0.015     0.037
H14   1.892   -2.497  1.744   0.002      -0.002     0.004
H15   2.604   -0.923  1.358   -0.010     -0.001     -0.003
H16   1.734   -1.848  0.104   0.001      0.008      0.001
H17   1.363   1.057   0.878   -0.006     -0.002     -0.001
H18   -0.401  2.763   1.278   0.003      0.007      -0.001
H19   -0.005  1.871   2.748   -0.005     -0.002     -0.003
H20   -2.042  0.561   2.600   0.009      0.011      -0.009
H21   -2.508  2.218   2.307   -0.002     -0.001     -0.001
H22   -3.588  0.889   0.499   0.013      0.007      0.004
H23   -2.250  0.448   -1.439  0.000      0.004      0.002
H24   0.020   1.790   -0.939  0.004      0.005      -0.008
H25   -1.079  -1.823  -1.764  -0.008     0.001      0.003
H26   1.022   -2.884  -3.185  -0.009     -0.010     -0.007
H27   2.898   -1.047  -2.860  6.508      0.164      -2.451

## Cc1cccc(C[C@@H]2CO2)c1

atom  x (Å)   y (Å)   z (Å)   Fx (eV/Å)  Fy (eV/Å)  Fz (eV/Å)
C1    1.435   -1.246  -2.625  -0.008     -0.040     0.026
C2    0.804   -0.147  -1.817  0.118      -0.086     -0.452
C3    0.416   1.050   -2.420  0.486      0.486      -3.896
C4    -0.145  2.070   -1.664  -0.002     0.179      -0.370
C5    -0.327  1.908   -0.294  0.037      -0.089     0.000
C6    0.051   0.721   0.327   0.001      -0.033     0.034
C7    -0.178  0.506   1.801   0.002      0.018      -0.024
C8    -1.240  -0.527  2.056   -0.025     -0.014     -0.001
C9    -1.201  -1.394  3.231   0.009      -0.007     -0.009
O10   -0.825  -1.892  1.941   -0.007     0.002      0.012
C11   0.614   -0.297  -0.445  -0.069     0.132      0.016
H12   1.225   -2.221  -2.189  0.005      -0.003     0.012
H13   1.066   -1.242  -3.649  -0.009     0.027      0.014
H14   2.518   -1.126  -2.663  0.006      0.014      0.003
H15   0.593   1.216   -3.806  -0.587     -0.565     4.638
H16   -0.445  2.993   -2.142  0.008      -0.019     0.027
H17   -0.766  2.705   0.292   0.000      0.004      -0.025
H18   -0.480  1.446   2.267   -0.001     -0.002     0.003
H19   0.741   0.174   2.284   0.011      0.003      0.013
H20   -2.206  -0.333  1.600   0.006      0.002      0.001
H21   -2.119  -1.808  3.628   0.001      0.005      -0.006
H22   -0.383  -1.289  3.932   0.008      0.001      0.005
H23   0.892   -1.226  0.036   0.012      -0.019     -0.020

## C=C(C)/C=C\C=C\NC(C)=O

atom  x (Å)   y (Å)   z (Å)   Fx (eV/Å)  Fy (eV/Å)  Fz (eV/Å)
C1    1.035   -1.609  -4.108  0.003      -0.036     -0.037
C2    0.734   -1.041  -2.928  -0.007     0.015      0.008
C3    0.684   0.456   -2.813  0.006      -0.008     0.027
C4    0.463   -1.912  -1.788  -0.004     -0.003     0.003
C5    0.138   -1.628  -0.507  0.007      0.012      -0.024
C6    -0.048  -0.356  0.155   -0.005     0.023      0.010
C7    -0.371  -0.301  1.458   0.010      -0.028     -0.023
N8    -0.564  0.884   2.155   -0.024     0.018      0.018
C9    -0.886  0.915   3.491   0.103      0.031      0.058
C10   -1.012  2.294   4.084   1.990      0.444      1.257
O11   -1.032  -0.097  4.145   -0.021     -0.015     -0.006
H12   1.245   -1.009  -4.983  -0.002     -0.004     0.009
H13   1.074   -2.685  -4.219  0.003      0.027      0.012
H14   -0.307  0.796   -2.509  0.001      -0.004     -0.002
H15   1.401   0.819   -2.076  -0.003     -0.003     -0.005
H16   0.922   0.912   -3.771  0.001      0.012      -0.015
H17   0.539   -2.967  -2.025  0.001      -0.002     -0.001
H18   -0.009  -2.486  0.140   -0.005     -0.017     0.020
H19   0.072   0.567   -0.394  -0.003     -0.005     0.006
H20   -0.505  -1.184  2.067   -0.002     0.010      0.003
H21   -0.467  1.755   1.664   0.014      0.005      -0.006
H22   -0.016  2.532   4.708   -2.226     -0.531     -1.394
H23   -1.149  3.069   3.334   0.075      0.037      0.026
H24   -1.850  2.299   4.775   0.087      0.020      0.055

## NC(=O)[C@@H]1O[C@H]1C1CC1

atom  x (Å)   y (Å)   z (Å)   Fx (eV/Å)  Fy (eV/Å)  Fz (eV/Å)
N1    1.097   2.738   -0.965  0.039      -0.040     0.044
C2    -0.141  2.226   -1.158  -0.437     0.157      -0.065
O3    -0.939  2.634   -1.980  0.123      -0.020     0.032
C4    -0.462  1.045   -0.295  -3.727     -0.549     1.446
O5    0.486   0.717   0.730   -0.262     0.177      -0.133
C6    0.346   -0.178  -0.379  -0.233     -0.078     -0.022
C7    -0.222  -1.517  -0.078  -0.018     -0.058     0.026
C8    0.323   -2.288  1.093   -0.018     0.013      -0.013
C9    -1.065  -1.712  1.145   0.012      -0.006     -0.013
H10   1.625   2.446   -0.163  0.008      0.007      0.001
H11   1.353   3.568   -1.468  -0.024     -0.025     0.002
H12   -1.818  0.932   0.070   4.492      0.409      -1.283
H13   1.196   -0.159  -1.053  0.000      0.000      -0.033
H14   -0.488  -2.088  -0.958  0.006      0.016      0.007
H15   0.434   -3.355  0.990   0.012      -0.025     0.000
H16   1.074   -1.795  1.691   0.012      0.003      0.013
H17   -1.209  -0.853  1.784   0.001      0.010      -0.008
H18   -1.903  -2.387  1.073   0.014      0.009      -0.002

## COc1ccc(CC(=O)[C@@H](O)Cl)cc1

atom  x (Å)   y (Å)   z (Å)   Fx (eV/Å)  Fy (eV/Å)  Fz (eV/Å)
C1    -4.209  0.511   0.591   0.007      0.000      0.016
O2    -3.408  -0.581  0.180   0.008      0.034      -0.001
C3    -2.121  -0.309  -0.152  0.020      -0.063     -0.014
C4    -1.353  -1.409  -0.546  0.015      -0.009     -0.013
C5    -0.030  -1.235  -0.906  -0.088     0.013      0.028
C6    0.562   0.033   -0.884  0.193      0.217      -0.022
C7    2.018   0.195   -1.242  0.036      -0.021     0.008
C8    2.883   -0.467  -0.201  -0.007     -0.011     -0.002
O9    3.618   -1.402  -0.428  -0.009     0.021      0.009
C10   2.815   0.050   1.238   -0.001     0.003      -0.019
O11   3.405   -0.816  2.102   0.031      -0.020     -0.008
Cl12  3.674   1.663   1.175   -0.004     -0.003     0.000
C13   -0.211  1.114   -0.487  1.437      3.404      0.108
C14   -1.549  0.958   -0.122  0.064      0.244      0.015
H15   -5.186  0.096   0.813   -0.011     -0.002     -0.002
H16   -3.802  0.982   1.487   0.000      0.000      -0.007
H17   -4.299  1.254   -0.202  -0.001     -0.002     -0.004
H18   -1.817  -2.384  -0.565  0.001      -0.001     0.004
H19   0.556   -2.094  -1.207  0.015      0.012      -0.005
H20   2.252   -0.267  -2.200  0.000      -0.002     -0.010
H21   2.275   1.253   -1.287  -0.024     -0.022     0.001
H22   1.808   0.289   1.561   -0.002     0.005      -0.003
H23   4.008   -1.358  1.569   -0.018     0.015      0.016
H24   0.315   2.301   -0.454  -1.662     -3.796     -0.098
H25   -2.121  1.823   0.175   0.000      -0.018     0.002